## Proton affinities, computed (isolated molecules, 298.15 K, from a machine-learned potential, ±2 kJ/mol)

### CN(C)C1CCC(=O)C(Cc2ccccc2)C1

ion formed: atom, proton affinity (kJ/mol)
C[NH+](C)C1CCC(=O)C(Cc2ccccc2)C1: N, 960
CN(C)C1CCC(=[OH+])C(Cc2ccccc2)C1: O, 883

### COC(=O)C1CCCC1C(=O)OO

COC(=[OH+])C1CCCC1C(=O)OO: O, 877

### CCn1nnc(C=O)n1

CCn1n[nH+]c(C=O)n1: N, 859
CCn1nnc(C=[OH+])n1: O, 803
CCn1nnc(C=O)[nH+]1: N, 799
CCn1nc(C=O)n[nH+]1: N, 789

### COCC=Cc1cccc(C#N)c1

COCC=Cc1cccc(C#[NH+])c1: N, 826
C[OH+]CC=Cc1cccc(C#N)c1: O, 811

### Brc1cnccc1Cc1ccccc1

Brc1c[nH+]ccc1Cc1ccccc1: N, 938

### CSc1cccc(S(=O)(=O)NCS(C)(=O)=O)c1

CSc1cccc(S(=O)(=[OH+])NCS(C)(=O)=O)c1: O, 857
C[SH+]c1cccc(S(=O)(=O)NCS(C)(=O)=O)c1: S, 855
CSc1cccc(S(=O)(=O)NCS(C)(=O)=[OH+])c1: O, 851

### NCc1cccc(C(=O)NCc2ccccc2)c1

NCc1cccc(C(=[OH+])NCc2ccccc2)c1: O, 936
[NH3+]Cc1cccc(C(=O)NCc2ccccc2)c1: N, 926